Calculated bond dissociation enthalpy by substituent (gas phase, 298.15 K, machine-learned potential, ±0.6 kcal/mol)

substituent: molecule; product; bond dissociation enthalpy (kcal/mol)
ethynyl: C#CCNS(=O)(=O)c1cccc(C#C)c1; C#CCNS(=O)(=O)c1cc[c]c(C#C)c1 + [H]; 114.3
dimethylamino: C#Cc1cccc(S(=O)(=O)NCN(C)C)c1; C#Cc1[c]ccc(S(=O)(=O)NCN(C)C)c1 + [H]; 114.3
H: C#Cc1cccc(S(=O)(=O)NC)c1; C#Cc1[c]ccc(S(=O)(=O)NC)c1 + [H]; 114.4
cyano: C#Cc1cccc(S(=O)(=O)NCC#N)c1; C#Cc1[c]ccc(S(=O)(=O)NCC#N)c1 + [H]; 114.5
methylsulfonyl: C#Cc1cccc(S(=O)(=O)NCS(C)(=O)=O)c1; C#Cc1[c]ccc(S(=O)(=O)NCS(C)(=O)=O)c1 + [H]; 114.5

phenoxy: CCCOC(=O)OCOc1ccccc1; CCC[O] + O=[C]OCOc1ccccc1; 102.0
ethyl: CCCOC(=O)OCCC; CCC[O] + CCCO[C]=O; 102.1
propynyl: CC#CCOC(=O)OCCC; CC#CCO[C]=O + CCC[O]; 102.2
H: CCCOC(=O)OC; CCC[O] + CO[C]=O; 102.6
acetyl: CCCOC(=O)OCC(C)=O; CCC[O] + CC(=O)CO[C]=O; 104.0